# Calculated enthalpies of isomers (isolated molecules, 298.15 K)

## C6H12O4 (±0.2 kcal/mol)

| isomer | enthalpy above the lowest of these (kcal/mol) |
| --- | --- |
| COO[C@@H]1C[C@@H](CO)CO1 | 0.0 |
| COO[C@@H]1C[C@H](CO)CO1 | 0.4 |

## C11H12N4O (±0.3 kcal/mol)

| isomer | enthalpy above the lowest of these (kcal/mol) |
| --- | --- |
| CCOc1nnncc1/C=C/n1cccc1 | 0.0 |
| CCOc1nnncc1/C=C\n1cccc1 | 4.1 |

## C6H13BFNO3S (±0.2 kcal/mol)

| isomer | enthalpy above the lowest of these (kcal/mol) |
| --- | --- |
| CO[C@@H]1CCN[C@@H](S)[C@@]1(F)B(O)O | 0.0 |
| CO[C@@H]1CCN[C@H](S)[C@@]1(F)B(O)O | 0.5 |
| CO[C@@H]1CCN[C@H](S)[C@]1(F)B(O)O | 0.9 |
| CO[C@@H]1CCN[C@@H](S)[C@]1(F)B(O)O | 2.3 |

## C8H9ClN2O2 (±0.6 kcal/mol)

| isomer | enthalpy above the lowest of these (kcal/mol) |
| --- | --- |
| O=C(NCO)Nc1ccc(Cl)cc1 | 0.0 |
| Cc1c(Cl)ccc(NN)c1C(=O)O | 21.7 |